Effects of one substituent, calculated (gas phase, 298.15 K, ±0.5 kcal/mol)

**Bond dissociation enthalpy**

substituent: molecule | product | bond dissociation enthalpy (kcal/mol)
- vinyl: C=CCOCOCC(F)F | C=CCO[CH]OCC(F)F + [H] | 97.9
- H: COCOCC(F)F | CO[CH]OCC(F)F + [H] | 97.9
- methylsulfonyl: CS(=O)(=O)COCOCC(F)F | CS(=O)(=O)CO[CH]OCC(F)F + [H] | 98.2
- cyclobutyl: FC(F)COCOCC1CCC1 | FC(F)CO[CH]OCC1CCC1 + [H] | 98.3
- phenoxy: FC(F)COCOCOc1ccccc1 | FC(F)CO[CH]OCOc1ccccc1 + [H] | 99.3
- 4-aminophenyl: Nc1ccc(COCOCC(F)F)cc1 | Nc1ccc(CO[CH]OCC(F)F)cc1 + [H] | 99.3
- mercapto: FC(F)COCOCS | FC(F)CO[CH]OCS + [H] | 100.2

- dimethylamino: CN(C)CNS(=O)(=O)c1cccc(C(C)(C)C)c1 | CN(C)CNS(=O)(=O)c1[c]ccc(C(C)(C)C)c1 + [H] | 114.5
- amino: CC(C)(C)c1cccc(S(=O)(=O)NCN)c1 | CC(C)(C)c1cc[c]c(S(=O)(=O)NCN)c1 + [H] | 114.5
- aminomethyl: CC(C)(C)c1cccc(S(=O)(=O)NCCN)c1 | CC(C)(C)c1cc[c]c(S(=O)(=O)NCCN)c1 + [H] | 114.5
- ethyl: CCCNS(=O)(=O)c1cccc(C(C)(C)C)c1 | CCCNS(=O)(=O)c1[c]ccc(C(C)(C)C)c1 + [H] | 114.6
- methyl: CCNS(=O)(=O)c1cccc(C(C)(C)C)c1 | CCNS(=O)(=O)c1[c]ccc(C(C)(C)C)c1 + [H] | 114.6
- H: CNS(=O)(=O)c1cccc(C(C)(C)C)c1 | CNS(=O)(=O)c1[c]ccc(C(C)(C)C)c1 + [H] | 114.6
- isopropyl: CC(C)CNS(=O)(=O)c1cccc(C(C)(C)C)c1 | CC(C)CNS(=O)(=O)c1[c]ccc(C(C)(C)C)c1 + [H] | 114.6
- ethynyl: C#CCNS(=O)(=O)c1cccc(C(C)(C)C)c1 | C#CCNS(=O)(=O)c1[c]ccc(C(C)(C)C)c1 + [H] | 114.6
- formyl: CC(C)(C)c1cccc(S(=O)(=O)NCC=O)c1 | CC(C)(C)c1cc[c]c(S(=O)(=O)NCC=O)c1 + [H] | 114.6
- bromo: CC(C)(C)c1cccc(S(=O)(=O)NCBr)c1 | CC(C)(C)c1cc[c]c(S(=O)(=O)NCBr)c1 + [H] | 114.7
- cyano: CC(C)(C)c1cccc(S(=O)(=O)NCC#N)c1 | CC(C)(C)c1cc[c]c(S(=O)(=O)NCC#N)c1 + [H] | 114.7
- methoxy: COCNS(=O)(=O)c1cccc(C(C)(C)C)c1 | COCNS(=O)(=O)c1[c]ccc(C(C)(C)C)c1 + [H] | 114.7
- vinyl: C=CCNS(=O)(=O)c1cccc(C(C)(C)C)c1 | C=CCNS(=O)(=O)c1[c]ccc(C(C)(C)C)c1 + [H] | 114.7
- chloro: CC(C)(C)c1cccc(S(=O)(=O)NCCl)c1 | CC(C)(C)c1cc[c]c(S(=O)(=O)NCCl)c1 + [H] | 114.7
- methylthio: CSCNS(=O)(=O)c1cccc(C(C)(C)C)c1 | CSCNS(=O)(=O)c1[c]ccc(C(C)(C)C)c1 + [H] | 114.7
- mercapto: CC(C)(C)c1cccc(S(=O)(=O)NCS)c1 | CC(C)(C)c1cc[c]c(S(=O)(=O)NCS)c1 + [H] | 114.7
- acetyl: CC(=O)CNS(=O)(=O)c1cccc(C(C)(C)C)c1 | CC(=O)CNS(=O)(=O)c1[c]ccc(C(C)(C)C)c1 + [H] | 114.7
- carboxy: CC(C)(C)c1cccc(S(=O)(=O)NCC(=O)O)c1 | CC(C)(C)c1cc[c]c(S(=O)(=O)NCC(=O)O)c1 + [H] | 114.8
- hydroxy: CC(C)(C)c1cccc(S(=O)(=O)NCO)c1 | CC(C)(C)c1cc[c]c(S(=O)(=O)NCO)c1 + [H] | 115.0
- nitro: CC(C)(C)c1cccc(S(=O)(=O)NC[N+](=O)[O-])c1 | CC(C)(C)c1cc[c]c(S(=O)(=O)NC[N+](=O)[O-])c1 + [H] | 115.1

**Deprotonation enthalpy**

substituent: molecule | product | deprotonation enthalpy (kcal/mol)
- carboxy: O=C(O)N1CC([N+](=O)[O-])CC1=O | O=C(O)N1CC([N+](=O)[O-])[CH-]C1=O | 331.0
- nitro: O=C1CC([N+](=O)[O-])CN1[N+](=O)[O-] | O=C1[CH-]C([N+](=O)[O-])CN1[N+](=O)[O-] | 333.1
- methylsulfonyl: CS(=O)(=O)N1CC([N+](=O)[O-])CC1=O | CS(=O)(=O)N1CC([N+](=O)[O-])[CH-]C1=O | 337.6
- fluoro: O=C1CC([N+](=O)[O-])CN1F | O=C1[CH-]C([N+](=O)[O-])CN1F | 340.1
- acetyl: CC(=O)N1CC([N+](=O)[O-])CC1=O | CC(=O)N1CC([N+](=O)[O-])[CH-]C1=O | 340.6
- acetoxy: CC(=O)ON1CC([N+](=O)[O-])CC1=O | CC(=O)ON1CC([N+](=O)[O-])[CH-]C1=O | 342.7
- chloro: O=C1CC([N+](=O)[O-])CN1Cl | O=C1[CH-]C([N+](=O)[O-])CN1Cl | 343.4
- methoxycarbonyl: COC(=O)N1CC([N+](=O)[O-])CC1=O | COC(=O)N1CC([N+](=O)[O-])[CH-]C1=O | 343.6
- hydroxy: O=C1CC([N+](=O)[O-])CN1O | O=C1[CH-]C([N+](=O)[O-])CN1O | 344.1
- ethynyl: C#CN1CC([N+](=O)[O-])CC1=O | C#CN1CC([N+](=O)[O-])[CH-]C1=O | 344.9
- mercapto: O=C1CC([N+](=O)[O-])CN1S | O=C1[CH-]C([N+](=O)[O-])CN1S | 346.8
- methoxy: CON1CC([N+](=O)[O-])CC1=O | CON1CC([N+](=O)[O-])[CH-]C1=O | 347.5
- vinyl: C=CN1CC([N+](=O)[O-])CC1=O | C=CN1CC([N+](=O)[O-])[CH-]C1=O | 347.6
- hydroxymethyl: O=C1CC([N+](=O)[O-])CN1CO | O=C1[CH-]C([N+](=O)[O-])CN1CO | 348.5
- amino: NN1CC([N+](=O)[O-])CC1=O | NN1CC([N+](=O)[O-])[CH-]C1=O | 351.1
- dimethylamino: CN(C)N1CC([N+](=O)[O-])CC1=O | CN(C)N1CC([N+](=O)[O-])[CH-]C1=O | 352.0
- aminomethyl: NCN1CC([N+](=O)[O-])CC1=O | NCN1CC([N+](=O)[O-])[CH-]C1=O | 353.7
- cyclopropyl: O=C1CC([N+](=O)[O-])CN1C1CC1 | O=C1[CH-]C([N+](=O)[O-])CN1C1CC1 | 353.7
- H: O=C1CC([N+](=O)[O-])CN1 | O=C1[CH-]C([N+](=O)[O-])CN1 | 354.8
- ethyl: CCN1CC([N+](=O)[O-])CC1=O | CCN1CC([N+](=O)[O-])[CH-]C1=O | 355.2